Computed geometry and vibrations (isolated molecules, Å, at the energy minimum):

N#C[C@@H]1CC[C@@H](SCC=O)[C@@H]1S(N)(=O)=O, C8H12N2O3S2:

27
N#C[C@@H]1CC[C@@H](SCC=O)[C@@H]1S(N)(=O)=O
N -0.2806 3.6176 1.8467
C -0.6043 2.7892 1.1074
C -1.0080 1.7336 0.1825
C -2.2160 0.9184 0.6593
C -2.2219 -0.2365 -0.3327
C -0.7405 -0.6118 -0.4953
S -0.4664 -1.2187 -2.1723
C 1.1743 -1.9277 -2.0069
C 1.2840 -3.0869 -1.0425
O 0.3613 -3.5897 -0.4566
C 0.0689 0.6700 -0.1491
S 1.1793 0.2970 1.2009
N 2.1139 1.6318 1.3021
O 2.0452 -0.7509 0.7500
O 0.3827 0.1350 2.3753
H -1.2646 2.2183 -0.7623
H -2.0328 0.5637 1.6723
H -3.1311 1.5058 0.6482
H -2.6261 0.1011 -1.2905
H -2.8095 -1.0890 -0.0035
H -0.4897 -1.4169 0.1929
H 1.4568 -2.2863 -2.9997
H 1.9132 -1.1796 -1.7157
H 2.3144 -3.4578 -0.9065
H 0.7098 0.9862 -0.9693
H 1.7980 2.3003 1.9922
H 3.0896 1.3839 1.3729

Frequencies (harmonic, cm-1): 34, 48, 81, 98, 120, 141, 146, 164, 186, 199, 228, 256, 264, 284, 306, 354, 379, 421, 488, 507, 520, 536, 567, 603, 645, 657, 686, 759, 769, 834, 881, 896, 919, 935, 946, 984, 1008, 1031, 1041, 1092, 1099, 1124, 1146, 1186, 1203, 1215, 1229, 1267, 1286, 1298, 1308, 1326, 1351, 1365, 1373, 1396, 1408, 1426, 1496, 1508, 1586, 1788, 2292, 2944, 3038, 3047, 3053, 3080, 3097, 3100, 3110, 3131, 3140, 3522, 3648
Zero-point energy: 5.617 eV
Entropy at 298.15 K (vibrations below 60 cm^-1 counted as 60): 521.9 J/(mol K)
Rotational constants (GHz): 0.804, 0.404, 0.322

N#C[C@@H]1CC[C@@H](SCC=O)[C@H]1S(N)(=O)=O, C8H12N2O3S2:

27
N#C[C@@H]1CC[C@@H](SCC=O)[C@H]1S(N)(=O)=O
N 0.6061 -3.9476 -0.1473
C 0.3779 -2.9256 0.3435
C 0.0625 -1.6354 0.9481
C -1.4234 -1.4762 1.3188
C -1.6174 0.0335 1.3023
C -0.8885 0.4358 0.0215
S -0.7511 2.2307 -0.0867
C -0.2589 2.4255 -1.8210
C -1.3940 1.9194 -2.6559
O -1.4173 0.8064 -3.1297
C 0.3948 -0.4379 0.0107
S 1.8687 0.3895 0.5927
N 2.9289 -0.8600 0.6754
O 2.3131 1.2787 -0.4327
O 1.6347 0.8234 1.9344
H 0.6542 -1.5411 1.8591
H -1.6455 -1.9412 2.2761
H -2.0479 -1.9436 0.5573
H -1.1334 0.4935 2.1658
H -2.6622 0.3337 1.2842
H -1.4791 0.0995 -0.8321
H -0.1137 3.4964 -1.9559
H 0.6668 1.8909 -2.0138
H -2.2581 2.5968 -2.7570
H 0.6355 -0.7641 -1.0002
H 3.6232 -0.8229 -0.0561
H 3.3242 -0.9579 1.5987

Frequencies (harmonic, cm-1): 26, 46, 81, 83, 108, 122, 142, 156, 170, 208, 224, 264, 273, 288, 314, 354, 376, 426, 470, 496, 499, 519, 545, 558, 596, 638, 702, 741, 845, 891, 896, 900, 906, 967, 979, 987, 1024, 1032, 1051, 1079, 1095, 1133, 1152, 1180, 1191, 1215, 1237, 1246, 1265, 1299, 1316, 1325, 1355, 1362, 1373, 1411, 1417, 1465, 1499, 1510, 1593, 1761, 2295, 2957, 3055, 3064, 3068, 3079, 3080, 3100, 3127, 3134, 3158, 3543, 3659
Zero-point energy: 5.623 eV
Entropy at 298.15 K (vibrations below 60 cm^-1 counted as 60): 527.3 J/(mol K)
Rotational constants (GHz): 0.634, 0.414, 0.347

N#C[C@@H]1CC[C@H](SCC=O)[C@H]1S(N)(=O)=O, C8H12N2O3S2:

27
N#C[C@@H]1CC[C@H](SCC=O)[C@H]1S(N)(=O)=O
N -1.1473 3.6884 0.1604
C -1.0660 2.6012 0.5451
C -0.9400 1.2409 1.0618
C -0.0160 1.1356 2.2829
C 0.2435 -0.3633 2.3590
C 0.4626 -0.7941 0.8983
S 2.2435 -0.8185 0.5593
C 2.2800 -1.6022 -1.0583
C 2.0192 -0.7307 -2.2636
O 1.8171 0.4565 -2.2483
C -0.3086 0.2579 0.0547
S -1.5090 -0.5568 -0.9675
N -2.1431 0.6775 -1.8227
O -2.5543 -1.0646 -0.1338
O -0.7796 -1.4312 -1.8358
H -1.9346 0.8819 1.3351
H 0.9094 1.6778 2.0866
H -0.4750 1.5470 3.1786
H 1.0861 -0.6244 2.9959
H -0.6414 -0.8719 2.7436
H 0.0831 -1.7999 0.7233
H 3.2810 -2.0249 -1.1770
H 1.5811 -2.4400 -1.0926
H 2.0413 -1.2863 -3.2173
H 0.3654 0.7724 -0.6283
H -3.1510 0.6880 -1.7948
H -1.7474 0.7836 -2.7448

Frequencies (harmonic, cm-1): 34, 49, 65, 88, 110, 127, 138, 157, 180, 186, 193, 210, 274, 279, 316, 347, 374, 415, 475, 502, 518, 534, 555, 598, 634, 638, 677, 740, 765, 838, 890, 904, 931, 944, 948, 983, 1007, 1017, 1072, 1082, 1089, 1107, 1160, 1186, 1217, 1221, 1233, 1271, 1281, 1299, 1318, 1325, 1351, 1352, 1387, 1402, 1410, 1418, 1496, 1507, 1587, 1788, 2296, 2942, 3042, 3057, 3060, 3069, 3084, 3094, 3106, 3119, 3132, 3547, 3668
Zero-point energy: 5.605 eV
Entropy at 298.15 K (vibrations below 60 cm^-1 counted as 60): 530.9 J/(mol K)
Rotational constants (GHz): 0.591, 0.467, 0.384

COC(=O)COC(=S)CCC(=O)O, C7H10O5S:

23
COC(=O)COC(=S)CCC(=O)O
C 3.5229 -2.0308 -0.1514
O 2.1826 -2.1278 0.3532
C 1.3380 -1.2176 -0.1311
O 1.6290 -0.3922 -0.9569
C -0.0050 -1.3804 0.5420
O -0.9230 -0.5563 -0.1470
C -2.0452 -0.1766 0.4753
S -2.6029 -0.7829 1.8756
C -2.6464 0.9668 -0.2919
C -1.8982 2.2741 0.0481
C -0.4118 2.0722 -0.0868
O 0.3423 1.9419 0.8448
O -0.0326 1.9727 -1.3679
H 3.9481 -1.0651 0.1066
H 4.0696 -2.8336 0.3276
H 3.5254 -2.1502 -1.2309
H -0.3186 -2.4230 0.5220
H 0.0768 -1.0682 1.5841
H -3.6952 1.0694 -0.0323
H -2.5467 0.7612 -1.3571
H -2.1064 2.5666 1.0735
H -2.2309 3.0557 -0.6328
H 0.8280 1.5241 -1.3668

Frequencies (harmonic, cm-1): 35, 50, 73, 92, 119, 122, 138, 151, 174, 199, 227, 279, 310, 370, 428, 436, 545, 570, 589, 607, 648, 706, 737, 774, 839, 927, 951, 981, 1008, 1031, 1038, 1106, 1142, 1186, 1199, 1220, 1240, 1257, 1267, 1270, 1327, 1347, 1369, 1416, 1425, 1476, 1479, 1485, 1490, 1498, 1508, 1803, 1809, 3065, 3072, 3077, 3081, 3120, 3145, 3156, 3157, 3189, 3696
Zero-point energy: 4.788 eV
Entropy at 298.15 K (vibrations below 60 cm^-1 counted as 60): 495.9 J/(mol K)
Rotational constants (GHz): 0.994, 0.510, 0.378